Calculated conformers (isolated molecules, atoms numbered as in the SMILES, hydrogens last, ±0.004 eV)

**CC(=O)c1cc(CO)cc(C(C)=O)c1**

| conformer | shape | relative energy (eV) |
| --- | --- | --- |
| 1 | C1-C2-C4-C5 178°; C5-C6-C7-O8 135°; C6-C7-O8-H21 -63°; C9-C10-C11-C12 -1° | 0.000 |
| 2 | C1-C2-C4-C5 -1°; C5-C6-C7-O8 -53°; C6-C7-O8-H21 -61°; C9-C10-C11-C12 179° | 0.001 |
| 3 | C1-C2-C4-C5 180°; C5-C6-C7-O8 -180°; C6-C7-O8-H21 180°; C9-C10-C11-C12 0° | 0.012 |
| 4 | C1-C2-C4-C5 -2°; C5-C6-C7-O8 133°; C6-C7-O8-H21 -60°; C9-C10-C11-C12 -1° | 0.074 |

**Cc1cc2ncncc2c2cccc(C(C)(C)C)c12**

| conformer | shape | relative energy (eV) |
| --- | --- | --- |
| 1 | C13-C14-C15-C16 -23° | 0.000 |
| 2 | C13-C14-C15-C16 -155° | 0.050 |